Calculated positions (Å), molecules relaxed and distorted. Atoms in the order of the SMILES, hydrogens last

NC=C=CCC(F)(F)F

6.7 kcal/mol higher:
N1: at (0.994, -0.371, -2.830)
C2: at (-0.315, -0.252, -2.239)
C3: at (-0.546, 0.197, -1.009)
C4: at (-0.804, 0.575, 0.231)
C5: at (-0.660, -0.326, 1.361)
C6: at (0.492, 0.113, 2.322)
F7: at (0.568, -0.684, 3.389)
F8: at (1.629, 0.085, 1.738)
F9: at (0.277, 1.334, 2.729)
H10: at (0.917, -0.123, -3.821)
H11: at (1.635, 0.223, -2.370)
H12: at (-1.099, -0.634, -2.842)
H13: at (-1.088, 1.602, 0.402)
H14: at (-1.563, -0.337, 1.976)
H15: at (-0.435, -1.305, 1.059)

Relaxed:
N1: at (0.962, -0.342, -2.847)
C2: at (-0.304, -0.264, -2.244)
C3: at (-0.547, 0.188, -1.036)
C4: at (-0.778, 0.579, 0.192)
C5: at (-0.649, -0.332, 1.381)
C6: at (0.455, 0.104, 2.309)
F7: at (0.532, -0.696, 3.380)
F8: at (1.652, 0.086, 1.715)
F9: at (0.259, 1.351, 2.763)
H10: at (0.941, -0.133, -3.832)
H11: at (1.658, 0.219, -2.381)
H12: at (-1.113, -0.677, -2.831)
H13: at (-1.071, 1.604, 0.392)
H14: at (-1.565, -0.339, 1.971)
H15: at (-0.429, -1.349, 1.067)

CC(C)(C)[SiH2]OCCCl

41.9 kcal/mol higher:
C1: at (-2.431, -1.040, 1.113)
C2: at (-1.048, -0.970, 0.459)
C3: at (-0.330, -1.713, 1.467)
C4: at (-1.101, -1.625, -0.924)
Si5: at (-0.564, 0.825, 0.297)
O6: at (0.924, 0.881, -0.403)
C7: at (1.586, 2.101, -0.673)
C8: at (2.911, 1.757, -1.313)
Cl9: at (3.801, 3.256, -1.680)
H10: at (-3.189, -0.533, 0.511)
H11: at (-2.432, -0.589, 2.107)
H12: at (-2.738, -2.083, 1.221)
H13: at (0.027, -1.270, 2.334)
H14: at (0.967, -1.677, 0.896)
H15: at (-0.323, -2.753, 1.446)
H16: at (-0.128, -1.596, -1.414)
H17: at (-1.824, -1.130, -1.575)
H18: at (-1.401, -2.671, -0.828)
H19: at (-1.536, 1.565, -0.543)
H20: at (-0.511, 1.480, 1.627)
H21: at (1.757, 2.665, 0.247)
H22: at (0.998, 2.724, -1.352)
H23: at (3.523, 1.164, -0.642)
H24: at (2.763, 1.222, -2.245)

Relaxed:
C1: at (-2.431, -1.040, 1.113)
C2: at (-1.048, -0.970, 0.459)
C3: at (-0.030, -1.705, 1.335)
C4: at (-1.101, -1.625, -0.924)
Si5: at (-0.564, 0.825, 0.297)
O6: at (0.924, 0.881, -0.403)
C7: at (1.586, 2.101, -0.673)
C8: at (2.911, 1.757, -1.313)
Cl9: at (3.801, 3.256, -1.680)
H10: at (-3.189, -0.533, 0.511)
H11: at (-2.432, -0.589, 2.107)
H12: at (-2.738, -2.083, 1.221)
H13: at (0.027, -1.270, 2.334)
H14: at (0.967, -1.677, 0.896)
H15: at (-0.323, -2.753, 1.446)
H16: at (-0.128, -1.596, -1.414)
H17: at (-1.824, -1.130, -1.575)
H18: at (-1.401, -2.671, -0.828)
H19: at (-1.536, 1.565, -0.543)
H20: at (-0.511, 1.480, 1.627)
H21: at (1.757, 2.665, 0.247)
H22: at (0.998, 2.724, -1.352)
H23: at (3.523, 1.164, -0.642)
H24: at (2.763, 1.222, -2.245)

C=C[C@H](C#CC)O/C=C/OC

Relaxed:
C1: at (-1.203, 2.231, -0.979)
C2: at (-0.046, 2.242, -0.326)
C3: at (1.107, 1.306, -0.574)
C4: at (0.806, 0.249, -1.546)
C5: at (0.562, -0.630, -2.336)
C6: at (0.275, -1.694, -3.293)
O7: at (1.588, 0.768, 0.664)
C8: at (0.673, -0.031, 1.313)
C9: at (0.514, 0.120, 2.630)
O10: at (-0.259, -0.639, 3.447)
C11: at (-0.996, -1.658, 2.803)
H12: at (-1.976, 2.949, -0.750)
H13: at (-1.396, 1.506, -1.758)
H14: at (0.142, 2.967, 0.457)
H15: at (1.956, 1.883, -0.942)
H16: at (-0.582, -2.282, -2.970)
H17: at (0.053, -1.277, -4.273)
H18: at (1.129, -2.360, -3.393)
H19: at (0.173, -0.774, 0.708)
H20: at (1.047, 0.888, 3.168)
H21: at (-1.565, -2.163, 3.576)
H22: at (-1.676, -1.235, 2.059)
H23: at (-0.327, -2.369, 2.313)

35.6 kcal/mol higher:
C1: at (-1.179, 2.176, -1.000)
C2: at (-0.030, 2.191, -0.364)
C3: at (1.122, 1.275, -0.604)
C4: at (0.802, 0.280, -1.542)
C5: at (0.572, -0.627, -2.287)
C6: at (0.189, -1.648, -3.336)
O7: at (1.671, 0.814, 0.719)
C8: at (0.693, -0.016, 1.268)
C9: at (0.495, 0.164, 2.621)
O10: at (-0.205, -0.647, 3.411)
C11: at (-1.037, -1.659, 2.771)
H12: at (-1.991, 2.992, -0.822)
H13: at (-1.297, 1.449, -1.768)
H14: at (0.212, 2.937, 0.434)
H15: at (1.995, 1.911, -0.888)
H16: at (-0.532, -2.325, -3.028)
H17: at (0.000, -1.310, -4.288)
H18: at (1.159, -2.382, -3.358)
H19: at (0.140, -0.824, 0.744)
H20: at (1.067, 0.923, 3.220)
H21: at (-1.669, -2.097, 3.641)
H22: at (-1.634, -1.269, 2.087)
H23: at (-0.330, -2.345, 2.330)

C#C/C(CCc1ccccc1)=N\C

37.6 kcal/mol higher:
C1: at (-3.513, 0.043, -0.031)
C2: at (-2.510, -0.610, 0.155)
C3: at (-1.242, -1.262, 0.281)
C4: at (-0.492, -1.685, -0.930)
C5: at (-0.184, -0.473, -1.773)
C6: at (0.826, 0.452, -1.134)
C7: at (0.389, 1.464, -0.320)
C8: at (1.262, 2.349, 0.308)
C9: at (2.595, 2.009, 0.274)
C10: at (3.102, 1.013, -0.467)
C11: at (2.185, 0.146, -1.198)
N12: at (-0.648, -1.646, 1.406)
C13: at (-1.331, -1.274, 2.656)
H14: at (-4.380, 0.535, -0.135)
H15: at (0.339, -2.255, -0.767)
H16: at (-1.190, -2.388, -1.540)
H17: at (0.252, -0.792, -2.813)
H18: at (-1.027, 0.089, -2.071)
H19: at (-0.764, 1.698, -0.286)
H20: at (0.949, 3.093, 0.958)
H21: at (3.301, 2.668, 0.840)
H22: at (4.122, 0.711, -0.524)
H23: at (2.498, -0.580, -1.752)
H24: at (-1.444, -2.206, 3.309)
H25: at (-0.687, -0.508, 3.289)
H26: at (-2.334, -0.797, 2.550)

Relaxed:
C1: at (-3.517, 0.004, -0.001)
C2: at (-2.483, -0.599, 0.163)
C3: at (-1.230, -1.315, 0.289)
C4: at (-0.551, -1.674, -1.004)
C5: at (-0.177, -0.437, -1.834)
C6: at (0.802, 0.452, -1.118)
C7: at (0.365, 1.528, -0.349)
C8: at (1.272, 2.315, 0.354)
C9: at (2.632, 2.036, 0.293)
C10: at (3.079, 0.965, -0.474)
C11: at (2.170, 0.180, -1.171)
N12: at (-0.688, -1.630, 1.399)
C13: at (-1.333, -1.260, 2.642)
H14: at (-4.429, 0.533, -0.129)
H15: at (0.339, -2.246, -0.751)
H16: at (-1.221, -2.308, -1.591)
H17: at (0.252, -0.774, -2.779)
H18: at (-1.082, 0.124, -2.074)
H19: at (-0.693, 1.751, -0.299)
H20: at (0.916, 3.147, 0.945)
H21: at (3.338, 2.648, 0.837)
H22: at (4.136, 0.742, -0.530)
H23: at (2.523, -0.653, -1.766)
H24: at (-1.456, -2.160, 3.244)
H25: at (-0.660, -0.599, 3.187)
H26: at (-2.300, -0.769, 2.519)